Tautomeric equilibria, computed (isolated molecules, 298.15 K, from a machine-learned potential, ±0.02 eV)

tautomer A: tautomer B, ΔH (A to B) (eV), ΔG (A to B) (eV)
- N=C(O)C(=NC1(C(F)(F)F)CCCC1)c1cncnn1: NC(=O)C(=NC1(C(F)(F)F)CCCC1)c1cncnn1, -0.594, -0.588
- N=C(O)C(O)=C1CCOCC1: NC(=O)C(=O)C1CCOCC1, -0.956, -0.978
- N=C(O)C(=O)C1CCOCC1: NC(=O)C(=O)C1CCOCC1, -0.476, -0.500
- NC(=O)C(O)=C1CCOCC1: NC(=O)C(=O)C1CCOCC1, -0.371, -0.391
- NC(=O)C(=O)C1=CC=CCC1=NS(=O)(=O)C1CCCCC1: NC(=O)C(=O)c1ccccc1NS(=O)(=O)C1CCCCC1, -1.297, -1.220
- N=C(O)C(=O)C1C=CC=CC1=NS(=O)(=O)C1CCCCC1: NC(=O)C(=O)c1ccccc1NS(=O)(=O)C1CCCCC1, -1.691, -1.654
- N=C(O)C(=O)c1ccccc1NS(=O)(=O)C1CCCCC1: NC(=O)C(=O)c1ccccc1NS(=O)(=O)C1CCCCC1, -0.541, -0.538
- NC(O)=C(CCO)Oc1nnno1: NC(=O)C(CCO)Oc1nnno1, -0.983, -0.989
- N=C(O)C(CCO)Oc1nnno1: NC(=O)C(CCO)Oc1nnno1, -0.635, -0.636